Reaction thermochemistry, computed (gas phase, 298.15 K, ±0.6 kcal/mol)

reaction: type; ΔH (kcal/mol); ΔG (kcal/mol)
C=C(C)PCC=O + hydrogen ([H][H]) → C=C(C)PCCO: reverse of the loss of hydrogen from the alcohol; -15.9; -6.8
CSN1CCC(O)C(Cl)C1 + hydrogen chloride (Cl) → CSN1CCC(O)CC1 + chlorine (ClCl): reverse of the chlorination of a saturated carbon; 32.7; 31.9
COCC(CS)=NO + water (O) → COCC(=O)CS + hydroxylamine (NO): reverse of the oxime formation; 12.0; 10.4
CSc1cc([N+](=O)[O-])c(O)s1 + water (O) → CSc1ccc(O)s1 + nitric acid (O[N+](=O)[O-]): reverse of the nitration of the aromatic ring with nitric acid; 35.5; 33.2